# Computed effects of one substituent (isolated molecules, 298.15 K, ±0.019 to 0.04 eV)

## Bond dissociation enthalpy

substituent: molecule; product; bond dissociation enthalpy (eV)
mercapto: COC(=O)CNc1cccc(S)c1; COC(=O)C[NH] + Sc1c[c]ccc1; 4.388
hydroxy: COC(=O)CNc1cccc(O)c1; COC(=O)C[NH] + Oc1c[c]ccc1; 4.395
trifluoromethyl: COC(=O)CNc1cccc(C(F)(F)F)c1; COC(=O)C[NH] + FC(F)(F)c1c[c]ccc1; 4.430
ethynyl: C#Cc1cccc(NCC(=O)OC)c1; C#Cc1c[c]ccc1 + COC(=O)C[NH]; 4.394
chloro: COC(=O)CNc1cccc(Cl)c1; COC(=O)C[NH] + Clc1c[c]ccc1; 4.401
hydroxymethyl: COC(=O)CNc1cccc(CO)c1; COC(=O)C[NH] + OCc1c[c]ccc1; 4.387
vinyl: C=Cc1cccc(NCC(=O)OC)c1; C=Cc1c[c]ccc1 + COC(=O)C[NH]; 4.379
acetamido: COC(=O)CNc1cccc(NC(C)=O)c1; COC(=O)C[NH] + CC(=O)Nc1c[c]ccc1; 4.417
methoxy: COC(=O)CNc1cccc(OC)c1; COC(=O)C[NH] + COc1c[c]ccc1; 4.382
ethyl: CCc1cccc(NCC(=O)OC)c1; CCc1c[c]ccc1 + COC(=O)C[NH]; 4.366
fluoro: COC(=O)CNc1cccc(F)c1; COC(=O)C[NH] + Fc1c[c]ccc1; 4.404
methoxycarbonyl: COC(=O)CNc1cccc(C(=O)OC)c1; COC(=O)C[NH] + COC(=O)c1c[c]ccc1; 4.409
methyl: COC(=O)CNc1cccc(C)c1; COC(=O)C[NH] + Cc1c[c]ccc1; 4.365
phenyl: COC(=O)CNc1cccc(-c2ccccc2)c1; COC(=O)C[NH] + [c]1cccc(-c2ccccc2)c1; 4.380
bromo: COC(=O)CNc1cccc(Br)c1; COC(=O)C[NH] + Brc1c[c]ccc1; 4.400
cyano: COC(=O)CNc1cccc(C#N)c1; COC(=O)C[NH] + N#Cc1c[c]ccc1; 4.441
cyclopropyl: COC(=O)CNc1cccc(C2CC2)c1; COC(=O)C[NH] + [c]1cccc(C2CC2)c1; 4.367
carbamoyl: COC(=O)CNc1cccc(C(N)=O)c1; COC(=O)C[NH] + NC(=O)c1c[c]ccc1; 4.419
acetyl: COC(=O)CNc1cccc(C(C)=O)c1; COC(=O)C[NH] + CC(=O)c1c[c]ccc1; 4.414
formyl: COC(=O)CNc1cccc(C=O)c1; COC(=O)C[NH] + O=Cc1c[c]ccc1; 4.399

fluoro: NCCCCCF; [CH2]CN + [CH2]CCF; 3.866
mercapto: NCCCCCS; [CH2]CN + [CH2]CCS; 3.852
trifluoromethyl: NCCCCCC(F)(F)F; [CH2]CN + [CH2]CCC(F)(F)F; 3.872
methylsulfonyl: CS(=O)(=O)CCCCCN; [CH2]CCS(C)(=O)=O + [CH2]CN; 3.892
acetyl: CC(=O)CCCCCN; [CH2]CCC(C)=O + [CH2]CN; 3.902
cyclopropyl: NCCCCCC1CC1; [CH2]CN + [CH2]CCC1CC1; 3.859
acetoxy: CC(=O)OCCCCCN; [CH2]CCOC(C)=O + [CH2]CN; 3.869
bromo: NCCCCCBr; [CH2]CN + [CH2]CCBr; 3.871
tert-butyl: CC(C)(C)CCCCCN; [CH2]CCC(C)(C)C + [CH2]CN; 3.855
hydroxymethyl: NCCCCCCO; [CH2]CN + [CH2]CCCO; 3.965
formyl: NCCCCCC=O; [CH2]CN + [CH2]CCC=O; 3.858
nitroamino: NCCCCCN[N+](=O)[O-]; [CH2]CN + [CH2]CCN[N+](=O)[O-]; 3.911
H: CCCCCN; [CH2]CC + [CH2]CN; 3.858
carboxy: NCCCCCC(=O)O; [CH2]CN + [CH2]CCC(=O)O; 3.872
sulfooxy: NCCCCCOS(=O)(=O)O; [CH2]CN + [CH2]CCOS(=O)(=O)O; 4.136
methyl: CCCCCCN; [CH2]CCC + [CH2]CN; 3.847
hydroxy: NCCCCCO; [CH2]CN + [CH2]CCO; 3.931
dimethylamino: CN(C)CCCCCN; [CH2]CCN(C)C + [CH2]CN; 3.848
methoxy: COCCCCCN; [CH2]CCOC + [CH2]CN; 3.859
chloro: NCCCCCCl; [CH2]CN + [CH2]CCCl; 3.874

## Hydrolysis of the C(=O)-N bond with O

substituent: molecule; product; reaction enthalpy (eV)
carboxy: CC(C)(C)CC(=O)Nc1cccc(C(=O)O)c1; CC(C)(C)CC(=O)O + Nc1cccc(C(=O)O)c1; 0.091
methylsulfonyl: CC(C)(C)CC(=O)Nc1cccc(S(C)(=O)=O)c1; CC(C)(C)CC(=O)O + CS(=O)(=O)c1cccc(N)c1; 0.071
formyl: CC(C)(C)CC(=O)Nc1cccc(C=O)c1; CC(C)(C)CC(=O)O + Nc1cccc(C=O)c1; 0.086
chloro: CC(C)(C)CC(=O)Nc1cccc(Cl)c1; CC(C)(C)CC(=O)O + Nc1cccc(Cl)c1; 0.071
acetoxy: CC(=O)Oc1cccc(NC(=O)CC(C)(C)C)c1; CC(=O)Oc1cccc(N)c1 + CC(C)(C)CC(=O)O; 0.083
ethynyl: C#Cc1cccc(NC(=O)CC(C)(C)C)c1; C#Cc1cccc(N)c1 + CC(C)(C)CC(=O)O; 0.084
H: CC(C)(C)CC(=O)Nc1ccccc1; CC(C)(C)CC(=O)O + Nc1ccccc1; 0.089
dimethylamino: CN(C)c1cccc(NC(=O)CC(C)(C)C)c1; CC(C)(C)CC(=O)O + CN(C)c1cccc(N)c1; 0.132
methoxycarbonyl: COC(=O)c1cccc(NC(=O)CC(C)(C)C)c1; CC(C)(C)CC(=O)O + COC(=O)c1cccc(N)c1; 0.096
vinyl: C=Cc1cccc(NC(=O)CC(C)(C)C)c1; C=Cc1cccc(N)c1 + CC(C)(C)CC(=O)O; 0.102
ethyl: CCc1cccc(NC(=O)CC(C)(C)C)c1; CC(C)(C)CC(=O)O + CCc1cccc(N)c1; 0.102
acetyl: CC(=O)c1cccc(NC(=O)CC(C)(C)C)c1; CC(=O)c1cccc(N)c1 + CC(C)(C)CC(=O)O; 0.096
trifluoromethyl: CC(C)(C)CC(=O)Nc1cccc(C(F)(F)F)c1; CC(C)(C)CC(=O)O + Nc1cccc(C(F)(F)F)c1; 0.071
bromo: CC(C)(C)CC(=O)Nc1cccc(Br)c1; CC(C)(C)CC(=O)O + Nc1cccc(Br)c1; 0.072
methoxy: COc1cccc(NC(=O)CC(C)(C)C)c1; CC(C)(C)CC(=O)O + COc1cccc(N)c1; 0.121
amino: CC(C)(C)CC(=O)Nc1cccc(N)c1; CC(C)(C)CC(=O)O + Nc1cccc(N)c1; 0.116
mercapto: CC(C)(C)CC(=O)Nc1cccc(S)c1; CC(C)(C)CC(=O)O + Nc1cccc(S)c1; 0.096
hydroxy: CC(C)(C)CC(=O)Nc1cccc(O)c1; CC(C)(C)CC(=O)O + Nc1cccc(O)c1; 0.112
fluoro: CC(C)(C)CC(=O)Nc1cccc(F)c1; CC(C)(C)CC(=O)O + Nc1cccc(F)c1; 0.075
methylthio: CSc1cccc(NC(=O)CC(C)(C)C)c1; CC(C)(C)CC(=O)O + CSc1cccc(N)c1; 0.160